Calculated vibrations (isolated molecules, harmonic)

C=CCC(=O)C(=O)c1cccs1, C9H8O2S:

Harmonic vibrations (cm^-1): 21, 44, 71, 76, 146, 164, 189, 243, 317, 395, 422, 430, 502, 560, 577, 587, 642, 696, 739, 762, 778, 860, 877, 895, 935, 941, 945, 960, 1030, 1066, 1093, 1105, 1189, 1240, 1262, 1296, 1322, 1337, 1391, 1450, 1454, 1467, 1554, 1689, 1696, 1767, 3057, 3130, 3147, 3177, 3224, 3241, 3249, 3257
Zero-point energy: 4.009 eV
Entropy at 298.15 K (vibrations below 60 cm^-1 counted as 60): 452.1 J/(mol K)
Rotational constants (GHz): 1.753, 0.464, 0.423

C=CCC(=O)C=O, C5H6O2:

Harmonic vibrations (cm^-1): 46, 83, 117, 170, 269, 401, 450, 506, 590, 652, 841, 859, 945, 963, 1002, 1020, 1134, 1181, 1234, 1326, 1362, 1371, 1438, 1471, 1700, 1764, 1771, 2979, 3026, 3084, 3147, 3179, 3242
Zero-point energy: 2.686 eV
Entropy at 298.15 K (vibrations below 60 cm^-1 counted as 60): 364.6 J/(mol K)
Rotational constants (GHz): 5.573, 1.550, 1.265

CC#CC(=O)C(=O)c1ccncc1, C10H7NO2:

Harmonic vibrations (cm^-1): 17, 21, 35, 68, 129, 140, 169, 254, 277, 328, 364, 381, 397, 441, 474, 554, 671, 674, 705, 743, 783, 840, 873, 895, 991, 1007, 1010, 1047, 1050, 1058, 1090, 1108, 1208, 1242, 1255, 1329, 1360, 1417, 1440, 1484, 1488, 1526, 1604, 1639, 1718, 1738, 2293, 3055, 3132, 3138, 3181, 3184, 3216, 3232
Zero-point energy: 3.935 eV
Entropy at 298.15 K (vibrations below 60 cm^-1 counted as 60): 464.7 J/(mol K)
Rotational constants (GHz): 2.220, 0.381, 0.347